**Enthalpies of isomers, computed (isolated molecules, 298.15 K)**

C13H13ClS (±3 kJ/mol):

isomer,enthalpy above the lowest of these (kJ/mol)
CC(C)c1ccc(-c2ccc(Cl)cc2)s1,0.0
Cl[C@H](CCc1cccs1)c1ccccc1,15.6
Cl[C@H](CCc1ccccc1)c1cccs1,17.5
Clc1ccc(CCCc2cccs2)cc1,18.7

C15H20FN5O (±1.3 kJ/mol):

isomer,enthalpy above the lowest of these (kJ/mol)
O=C(CF)[C@]12CCCCC[C@H]1C[C@@H](/N=N/c1cncnc1)N2,0.0
O=C(CF)[C@]12CCCCC[C@@H]1C[C@H](/N=N/c1cncnc1)N2,2.9
O=C(CF)[C@]12CCCCC[C@@H]1C[C@@H](/N=N/c1cncnc1)N2,11.1

C17H23N3O3 (±1.4 kJ/mol):

isomer,enthalpy above the lowest of these (kJ/mol)
NC(=O)c1ccc(CO)cc1CC(=O)[C@H]1CCC[C@H]2CNN[C@H]21,0.0
NC(=O)c1ccc(CO)cc1CC(=O)[C@H]1CCC[C@@H]2CNN[C@@H]21,3.7
NC(=O)c1ccc(CO)cc1CC(=O)[C@H]1CCC[C@H]2CNN[C@@H]21,9.8
NC(=O)c1ccc(CO)cc1CC(=O)[C@H]1CCC[C@@H]2CNN[C@H]21,26.9

C14H17N (±1 kJ/mol):

isomer,enthalpy above the lowest of these (kJ/mol)
C(=C(\C1CCC1)C1CC1)/c1ccncc1,0.0
C(=C(/C1CCC1)C1CC1)/c1ccncc1,4.1

C9H12N2O5S (±1.1 kJ/mol):

isomer,enthalpy above the lowest of these (kJ/mol)
O=C(O)[C@H]1C[C@@H](CO)[C@H](Sc2ncon2)CO1,0.0
O=C(O)[C@H]1C[C@@H](CO)[C@@H](Sc2ncon2)CO1,8.4
O=C(O)[C@H]1C[C@H](CO)[C@@H](Sc2ncon2)CO1,9.5
O=C(O)[C@H]1C[C@H](CO)[C@H](Sc2ncon2)CO1,10.8

C6H7ClO (±0.8 kJ/mol):

isomer,enthalpy above the lowest of these (kJ/mol)
CC#C[C@H]1O[C@H]1CCl,0.0
CC#C[C@H]1O[C@@H]1CCl,2.3

C11H16O2 (±1 kJ/mol):

isomer,enthalpy above the lowest of these (kJ/mol)
C=CC[C@H]1C=CCC[C@@H]1OC(C)=O,0.0
C=CC[C@H]1C=CCC[C@H]1OC(C)=O,2.1

C4H7NO2 (±0.7 kJ/mol):

isomer,enthalpy above the lowest of these (kJ/mol)
C[C@H](N=O)[C@@H]1CO1,0.0
C[C@H](N=O)[C@H]1CO1,0.3